**Computed conformers of Nc1cc(-c2ccco2)on1 (gas phase, atoms numbered as in the SMILES, hydrogens last, machine-learned potential, ±0.004 eV)**

{"conformer": "1", "shape": "H12-N1-C2-C3 -168°; C3-C4-C5-C6 -179°", "relative_energy_ev": 0.000}
{"conformer": "2", "shape": "H12-N1-C2-C3 -40°; C3-C4-C5-C6 0°", "relative_energy_ev": 0.082}